## Computed acidities (gas phase, 298.15 K, machine-learned potential, ±0.5 kcal/mol)

### C1CC2NSCC2O1

{"ion_formed": "C1CC2[N-]SCC2O1", "atom": "N", "deprotonation_enthalpy_kcal_per_mol": 372.7}

### NCC=NC[N+](=O)[O-]

{"ion_formed": "NCC=N[CH-][N+](=O)[O-]", "atom": "C", "deprotonation_enthalpy_kcal_per_mol": 340.9}
{"ion_formed": "[NH-]CC=NC[N+](=O)[O-]", "atom": "N", "deprotonation_enthalpy_kcal_per_mol": 378.4}

### N#CCS(N)(=O)=O

{"ion_formed": "N#CCS([NH-])(=O)=O", "atom": "N", "deprotonation_enthalpy_kcal_per_mol": 331.4}
{"ion_formed": "N#C[CH-]S(N)(=O)=O", "atom": "C", "deprotonation_enthalpy_kcal_per_mol": 338.5}

### C1Cc2onnc2CN1

{"ion_formed": "C1Cc2onnc2C[N-]1", "atom": "N", "deprotonation_enthalpy_kcal_per_mol": 375.5}